Enthalpies of homolysis, calculated (gas phase, 298.15 K, ±2 kJ/mol)

C#CC1COC(=O)C1OC

bond  radicals formed             enthalpy of homolysis (kJ/mol)
C-H   [C]#CC1COC(=O)C1OC + [H]    559.6
C-C   [C]#C + COC1[CH]COC1=O      518.0
C-H   C#CC1[CH]OC(=O)C1OC + [H]   413.2
C-H   C#CC1COC(=O)C1O[CH2] + [H]  409.3
C-H   C#C[C]1COC(=O)C1OC + [H]    372.6
C-H   C#CC1COC(=O)[C]1OC + [H]    367.0
C-O   C#CC1COC(=O)C1[O] + [CH3]   355.5
C-O   C#CC1[CH]C(=O)OC1 + C[O]    338.6

CC(=O)C(=O)CP(C)C

bond  radicals formed              enthalpy of homolysis (kJ/mol)
C-H   [CH2]P(C)CC(=O)C(C)=O + [H]  409.9
C-H   [CH2]C(=O)C(=O)CP(C)C + [H]  397.9
C-H   CC(=O)C(=O)[CH]P(C)C + [H]   364.6
C-C   [CH3] + CP(C)CC(=O)[C]=O     355.1
C-C   CC(=O)[C]=O + [CH2]P(C)C     338.2
C-P   C[P]CC(=O)C(C)=O + [CH3]     311.9
C-C   C[C]=O + CP(C)C[C]=O         309.3
C-P   [CH2]C(=O)C(C)=O + C[P]C     283.9